## Interaction energies, computed (gas phase, molecules kept rigid in the shapes that they have in contact, zero with the same shapes far apart, ±0.004 eV)

### CSCC(=O)Br and Br, S···Br

distance (Å),energy (eV)
3.28,-0.083
3.48,-0.190
3.68,-0.214
3.88,-0.200
4.08,-0.172
4.38,-0.125
4.68,-0.086
5.18,-0.043
5.68,-0.021
6.68,-0.003
7.68,0.001
9.68,0.002

### CC(=S)B(O)O and C#N, H···N

distance (Å),energy (eV)
1.58,-0.067
1.78,-0.210
1.98,-0.241
2.18,-0.225
2.38,-0.194
2.68,-0.146
2.98,-0.108
3.48,-0.065
3.98,-0.042
4.98,-0.020
5.98,-0.010
7.98,-0.005

### CC(C)/C=N/O and ClC(Cl)Cl, H···Cl

distance (Å),energy (eV)
2.16,-0.077
2.36,-0.227
2.56,-0.260
2.76,-0.243
2.96,-0.209
3.26,-0.156
3.56,-0.112
4.06,-0.065
4.56,-0.038
5.56,-0.015
6.56,-0.007
8.56,-0.002

### N=C=NCF and CCO, H···O

distance (Å),energy (eV)
1.50,-0.088
1.70,-0.267
1.90,-0.306
2.10,-0.286
2.30,-0.247
2.60,-0.185
2.90,-0.135
3.40,-0.081
3.90,-0.050
4.90,-0.022
5.90,-0.011
7.90,-0.004

### N=C(O)CC=O and c1ccncc1, H···N

distance (Å),energy (eV)
1.36,-0.137
1.56,-0.474
1.76,-0.546
1.96,-0.508
2.16,-0.433
2.46,-0.317
2.76,-0.223
3.26,-0.122
3.76,-0.068
4.76,-0.024
5.76,-0.008
7.76,-0.002

### CC(=O)[C@@H]1CO1 and CO, O···H

distance (Å),energy (eV)
1.52,-0.092
1.72,-0.255
1.92,-0.289
2.12,-0.271
2.32,-0.235
2.62,-0.178
2.92,-0.131
3.42,-0.079
3.92,-0.049
4.92,-0.023
5.92,-0.012
7.92,-0.005